Isomers of C17H28N2O2S2 (calculated, isolated molecules, 298.15 K, ±0.3 kcal/mol)

isomer: relative enthalpy (kcal/mol)
CCc1cccc([C@H](C)[C@]2(S(C)(=O)=O)CCSCNC2)c1NC: 0.0
CCc1cccc([C@H](C)[C@@]2(S(C)(=O)=O)CCSCNC2)c1NC: 1.9